Isomers (calculated, isolated molecules, 298.15 K)

C11H9F3O4 (±0.3 kcal/mol):

isomer: enthalpy above the lowest of these (kcal/mol)
O=C(/C=C/[C@@H](O)OC(F)(F)F)Oc1ccccc1: 0.0
O=C(/C=C\[C@@H](O)OC(F)(F)F)Oc1ccccc1: 0.9

C12H21ClF3NOSSi (±0.3 kcal/mol):

C[C@@H]([C@@]1(F)SC[C@H]2[C@H](C(F)F)OCN[C@@]21Cl)[Si](C)(C)C: 0.0
C[C@@H]([C@@]1(F)SC[C@H]2[C@@H](C(F)F)OCN[C@@]21Cl)[Si](C)(C)C: 5.3
C[C@@H]([C@@]1(F)SC[C@@H]2[C@H](C(F)F)OCN[C@@]21Cl)[Si](C)(C)C: 2.7
C[C@@H]([C@@]1(F)SC[C@@H]2[C@H](C(F)F)OCN[C@]21Cl)[Si](C)(C)C: 10.2

C8H15ClO2S (±0.2 kcal/mol):

CS(=O)(=O)[C@H]1CC[C@@H](CCl)CC1: 1.3
CS(=O)(=O)[C@H]1CC[C@H](CCl)CC1: 0.0

C12H7FN4O (±0.3 kcal/mol):

F/C(=N\c1cnoc1)c1cccc2cnncc12: 0.0
F/C(=N/c1cnoc1)c1cccc2cnncc12: 4.7

C4H10BNO3 (±0.4 kcal/mol):

CCC/C(=N\O)B(O)O: 26.9
CC/C(CB(O)O)=N/O: 22.7
NCC/C(O)=C/B(O)O: 0.0
CN(C)CC(=O)B(O)O: 13.5

C9H18N2O2S (±0.2 kcal/mol):

CN[C@@H]1CC[C@H](CO)[C@H](NC(C)=O)S1: 2.6
CN[C@@H]1CC[C@H](CO)[C@@H](NC(C)=O)S1: 0.0
CN[C@@H]1CC[C@@H](CO)[C@@H](NC(C)=O)S1: 1.6
CN[C@@H]1CC[C@@H](CO)[C@H](NC(C)=O)S1: 0.4

C17H33ClN2OSi (±0.3 kcal/mol):

CN[C@@H]1CC[C@](Cl)(C[C@]23CCCC[C@@]2([Si](C)(C)C)NCC3)O1: 0.0
CN[C@@H]1CC[C@](Cl)(C[C@@]23CCCC[C@]2([Si](C)(C)C)NCC3)O1: 3.1
CN[C@@H]1CC[C@@](Cl)(C[C@]23CCCC[C@@]2([Si](C)(C)C)NCC3)O1: 0.3
CN[C@@H]1CC[C@](Cl)(C[C@@]23CCCC[C@@]2([Si](C)(C)C)NCC3)O1: 9.9

C8H13Cl (±0.19 kcal/mol):

Cl[C@@]12CCCC[C@H]1CC2: 6.1
Cl[C@@]12CCCC[C@@H]1CC2: 0.0